A distorted molecule: computed positions (nm) and forces (kJ/mol/nm, ±9); atoms in the order of the SMILES, hydrogens last

# C/C(Cl)=N/O

Energy above the relaxed shape: 182.6 kJ/mol

atom	x (nm)	y (nm)	z (nm)	Fx (kJ/mol/nm)	Fy (kJ/mol/nm)	Fz (kJ/mol/nm)
C1	-0.1241	-0.0585	0.0299	4017	-1403	-3809
C2	0.0128	0.0214	0.0244	-2570	195	2803
Cl3	0.0461	0.1124	0.1668	130	198	707
N4	0.0873	0.0281	-0.0729	2210	-651	-3340
O5	0.2114	0.0985	-0.0666	-8984	3547	15966
H6	-0.1161	-0.1437	0.0955	-80	172	541
H7	-0.1244	-0.1039	-0.0771	-338	608	1632
H8	-0.2074	0.0012	0.0391	-1521	1333	635
H9	0.2454	0.0810	-0.1348	7137	-4000	-15135

Bond to hydrogen, length, relaxed length, force on H away from its neighbour:
C1–H6 0.1078 0.1088 187
C1–H7 0.1162 0.1086 -1739
C1–H8 0.1029 0.1089 2062
O5–H9 0.0782 0.0960 17200